# Proton affinities of C=CC1COC([N+](=O)[O-])C1, calculated (isolated molecules, 298.15 K, ±0.02 eV)

ion formed	atom	proton affinity (eV)
C=CC1C[OH+]C([N+](=O)[O-])C1	O	8.093